Computed geometry and vibrations (gas phase, Å, at the energy minimum)

CO[C@@](O)(CC(C)=O)CN(C)C, C8H17NO3:

Harmonic vibrations (cm^-1): 47, 55, 77, 84, 101, 153, 159, 174, 217, 239, 245, 263, 284, 353, 366, 396, 408, 437, 450, 495, 551, 622, 652, 725, 804, 833, 868, 905, 928, 992, 1031, 1066, 1070, 1077, 1099, 1127, 1133, 1144, 1183, 1196, 1215, 1233, 1256, 1284, 1313, 1328, 1347, 1393, 1397, 1444, 1466, 1470, 1471, 1473, 1483, 1488, 1495, 1499, 1508, 1512, 1515, 1522, 1523, 1767, 2964, 2969, 3016, 3025, 3043, 3071, 3084, 3090, 3102, 3118, 3122, 3131, 3132, 3143, 3159, 3165, 3548
Zero-point energy: 159.1 kcal/mol
Entropy at 298.15 K (vibrations below 60 cm^-1 counted as 60): 497.1 J/(mol K)
Rotational constants (GHz): 1.159, 0.713, 0.514

29
CO[C@@](O)(CC(C)=O)CN(C)C C8H17NO3
H 1.5225 -0.1505 2.7711
H -1.6718 -3.8577 0.6710
C 1.2618 2.5322 0.8034
C -0.2231 0.0066 -0.5437
C -0.2824 -1.3286 -1.2929
H -0.9169 0.6195 1.0889
H 1.6010 1.5621 3.2027
H -2.3914 1.1119 -1.4244
H 1.0501 3.2341 1.6083
O -1.2609 0.0308 0.3908
C 1.7849 0.8407 2.4083
H 2.8579 0.8552 2.1726
H 0.6191 -1.4243 -1.8967
N 0.9643 1.1778 1.2545
O -0.3165 1.0913 -1.4515
C -1.7302 -3.0719 -0.0754
H -1.6608 0.5111 -2.9348
H 1.3850 -0.7638 0.6249
H 0.6455 2.7759 -0.0559
H -1.1521 -1.3255 -1.9477
C 1.1106 0.1934 0.1867
H 2.3186 2.6370 0.5197
H -1.5742 2.2310 -2.5347
O 0.6327 -2.9443 0.1942
C -1.5598 1.2283 -2.1176
H 1.8808 0.4735 -0.5398
H -2.1394 -3.4722 -1.0043
C -0.3652 -2.5018 -0.3354
H -2.3902 -2.2718 0.2578

CC(C)(CC(F)F)[C@@]1(/C=N\O)[C@@H](C(F)(F)F)C[C@@H]2CC[C@H](S)S[C@@H]21, C15H22F5NOS2:

Harmonic vibrations (cm^-1): 38, 55, 58, 70, 73, 84, 90, 116, 126, 141, 150, 173, 185, 194, 205, 214, 223, 241, 260, 268, 278, 293, 313, 321, 326, 339, 342, 365, 370, 404, 414, 427, 446, 483, 500, 511, 529, 551, 565, 567, 599, 624, 661, 664, 707, 729, 773, 794, 813, 831, 859, 883, 894, 904, 914, 922, 938, 954, 962, 987, 992, 999, 1013, 1018, 1039, 1062, 1080, 1089, 1099, 1107, 1127, 1132, 1152, 1159, 1180, 1187, 1202, 1212, 1214, 1227, 1252, 1258, 1267, 1292, 1306, 1311, 1317, 1329, 1336, 1351, 1353, 1360, 1366, 1370, 1397, 1401, 1410, 1413, 1416, 1437, 1444, 1484, 1496, 1499, 1500, 1509, 1514, 1523, 1533, 1698, 2696, 3027, 3043, 3050, 3051, 3057, 3059, 3061, 3074, 3085, 3099, 3113, 3117, 3127, 3130, 3130, 3141, 3160, 3161, 3165, 3168, 3839
Zero-point energy: 229.7 kcal/mol
Entropy at 298.15 K (vibrations below 60 cm^-1 counted as 60): 682.2 J/(mol K)
Rotational constants (GHz): 0.248, 0.164, 0.140

46
CC(C)(CC(F)F)[C@@]1(/C=N\O)[C@@H](C(F)(F)F)C[C@@H]2CC[C@H](S)S[C@@H]21 C15H22F5NOS2
F -3.6949 0.3957 -2.9781
C 2.3119 -0.2439 -0.4326
C 1.9756 2.8261 1.9768
C -1.5388 -2.4928 -0.7924
C -1.5085 -1.0404 -0.2957
H 3.1026 -0.0940 -1.1638
C 0.3501 -1.2877 1.3554
H 0.5061 3.5154 0.5431
H -3.4029 -1.2206 0.7059
F 2.0488 -0.9387 -3.1467
C 1.7774 1.0851 0.1318
H -2.9297 -1.4254 -2.7981
H -1.4134 0.3545 -1.9986
C -3.2379 -0.5959 -2.1649
H -0.2048 1.4003 -0.6669
H 1.6873 -3.9613 1.1268
H 2.7215 -0.8556 0.3707
C -2.3710 -1.0117 0.9791
S -0.5229 1.6961 1.6537
H -2.3530 -0.0406 1.4712
H 0.0686 -0.7151 2.2312
H -2.5534 0.8088 -0.7530
H 2.1327 0.6847 2.2049
C 0.5417 3.1606 1.5731
H 2.0566 2.8625 3.0632
H -2.0540 -1.7716 1.6917
C 0.9486 -0.5666 -2.4763
H -2.5714 -2.8297 -0.8794
F -4.3075 -1.0150 -1.4299
H 3.4941 1.4116 1.3769
C -2.1391 -0.0431 -1.2963
C 1.0967 -0.9764 -1.0211
C 0.2309 0.9000 0.1929
H 1.2638 -2.0461 -1.0656
O 1.3045 -3.2209 0.6508
H 1.9887 1.8877 -0.5768
H -1.0509 -2.6312 -1.7526
C 2.4074 1.4446 1.4717
C -0.0186 -0.6318 0.0237
F 0.8210 0.7584 -2.6672
H 2.6284 3.6026 1.5690
H -1.0445 -3.1379 -0.0683
H 0.8733 5.1200 2.8356
F -0.0801 -1.1453 -3.1121
S -0.2425 4.4091 2.6313
N 0.9016 -2.3847 1.7054

C/N=C(/CN(C)C)OC, C6H14N2O:

Harmonic vibrations (cm^-1): 51, 82, 97, 131, 138, 202, 231, 248, 267, 289, 341, 357, 401, 445, 470, 624, 714, 825, 877, 977, 1053, 1071, 1080, 1096, 1108, 1124, 1168, 1184, 1196, 1206, 1218, 1293, 1305, 1316, 1404, 1441, 1445, 1472, 1478, 1490, 1491, 1495, 1504, 1506, 1509, 1512, 1518, 1529, 1734, 2947, 2957, 2994, 3025, 3039, 3070, 3073, 3087, 3088, 3121, 3125, 3133, 3138, 3161
Zero-point energy: 128.2 kcal/mol
Entropy at 298.15 K (vibrations below 60 cm^-1 counted as 60): 431.4 J/(mol K)
Rotational constants (GHz): 2.442, 1.097, 0.875

23
C/N=C(/CN(C)C)OC C6H14N2O
H 2.9381 -0.3720 0.3098
H -1.4132 3.8099 0.6160
C -0.3723 -0.5459 0.7085
H 2.0290 0.0555 1.7776
H 2.2138 -2.6291 0.4912
H -0.4054 -0.3382 1.7852
H -1.0817 -1.3490 0.4995
C -1.1229 -0.5688 -1.9914
H -1.2210 -0.3332 -3.0459
N -0.9084 1.7954 0.6683
H 0.4884 -3.0153 0.4869
H -0.5991 3.2331 -0.8475
C 1.9717 -0.0379 0.6830
H -0.2247 -1.1558 -1.8185
H 1.2304 -2.2912 1.9288
C -1.3252 2.9762 -0.0743
H -2.0058 -1.1204 -1.6673
C 1.2333 -2.2971 0.8281
C -0.8039 0.7157 0.0129
O -1.0432 0.6894 -1.3244
N 0.9477 -0.9864 0.2725
H 1.7587 0.9456 0.2714
H -2.2843 2.8194 -0.5704